Computed conformers (isolated molecules, atoms numbered as in the SMILES, hydrogens last, ±0.1 kcal/mol)

**FC(F)/C=C/C=C/Oc1ccccc1**

conformer: shape | energy above the lowest (kcal/mol)
1: F1-C2-C4-C5 118°; C4-C5-C6-C7 179°; C6-C7-O8-C9 2°; C7-O8-C9-C10 -101° | 0.00
2: F1-C2-C4-C5 7°; C4-C5-C6-C7 180°; C6-C7-O8-C9 155°; C7-O8-C9-C10 -33° | 0.33
3: F1-C2-C4-C5 124°; C4-C5-C6-C7 -35°; C6-C7-O8-C9 -162°; C7-O8-C9-C10 -149° | 2.87
4: F1-C2-C4-C5 126°; C4-C5-C6-C7 -33°; C6-C7-O8-C9 -6°; C7-O8-C9-C10 -77° | 2.99

**FC(F)/C=C/C=C\Oc1ccccc1**

1: F1-C2-C4-C5 121°; C4-C5-C6-C7 -178°; C6-C7-O8-C9 -154°; C7-O8-C9-C10 -151° | 0.00
2: F1-C2-C4-C5 7°; C4-C5-C6-C7 -177°; C6-C7-O8-C9 -156°; C7-O8-C9-C10 -151° | 0.92
3: F1-C2-C4-C5 126°; C4-C5-C6-C7 179°; C6-C7-O8-C9 156°; C7-O8-C9-C10 152° | 0.94
4: F1-C2-C4-C5 -125°; C4-C5-C6-C7 -2°; C6-C7-O8-C9 -164°; C7-O8-C9-C10 37° | 2.72

**FC(F)/C=C\C=C\Oc1ccccc1**

1: F1-C2-C4-C5 120°; C4-C5-C6-C7 179°; C6-C7-O8-C9 -157°; C7-O8-C9-C10 -149° | 0.00
2: F1-C2-C4-C5 123°; C4-C5-C6-C7 178°; C6-C7-O8-C9 -160°; C7-O8-C9-C10 34° | 0.01
3: F1-C2-C4-C5 -125°; C4-C5-C6-C7 -179°; C6-C7-O8-C9 1°; C7-O8-C9-C10 -91° | 0.06
4: F1-C2-C4-C5 129°; C4-C5-C6-C7 179°; C6-C7-O8-C9 1°; C7-O8-C9-C10 -98° | 0.10

**CC(=O)C[C@H]1[C@@H]2[C@H](Br)[C@H]12**

1: C1-C2-C4-C5 -62°; C2-C4-C5-C6 -144° | 0.00
2: C1-C2-C4-C5 -178°; C2-C4-C5-C6 -157° | 0.35
3: C1-C2-C4-C5 -55°; C2-C4-C5-C6 91° | 0.63
4: C1-C2-C4-C5 -105°; C2-C4-C5-C6 -44° | 0.71
5: C1-C2-C4-C5 -180°; C2-C4-C5-C6 -38° | 1.14

**CC#CC[C@H](N=O)C(C)(C)C**

1: C3-C4-C5-N6 -70°; C4-C5-N6-O7 114°; C4-C5-C8-C9 172° | 0.00
2: C3-C4-C5-N6 -69°; C4-C5-N6-O7 -14°; C4-C5-C8-C9 56° | 1.01
3: C3-C4-C5-N6 -155°; C4-C5-N6-O7 122°; C4-C5-C8-C9 60° | 1.35
4: C3-C4-C5-N6 70°; C4-C5-N6-O7 7°; C4-C5-C8-C9 79° | 1.57
5: C3-C4-C5-N6 56°; C4-C5-N6-O7 84°; C4-C5-C8-C9 -176° | 2.16

**CP(C)[C@H]1CC[C@H]([SiH3])C1=O**

conformer: shape; energy above the lowest (kcal/mol)
1: C1-P2-C4-C5 165°; 0.00
2: C1-P2-C4-C5 175°; 0.11
3: C1-P2-C4-C5 -61°; 1.65